Reaction energies, computed (gas phase, 298.15 K, machine-learned potential, ±0.6 kcal/mol)

reaction	heat of reaction (kcal/mol)	ΔG (kcal/mol)
FCCCCCBr + C = CCBr + CCCCF	2.8	0.7
FCCCCCBr + N = NCCCCCF + Br	6.2	6.7
FCCCCCBr + ClCl = FC(Cl)CCCCBr + Cl	-31.2	-30.2
FCCCCCBr + C = CCCBr + CCCF	2.5	0.5
FCCCCCBr = C=CCCCF + Br	16.8	6.2
FCCCCCBr + ClCl = FCCCCC(Cl)Br + Cl	-26.7	-26.1
FCCCCCBr + Cl = FCCCCCCl + Br	2.2	2.1
FCCCCCF + ClCl = FCCCCC(F)Cl + Cl	-31.9	-31.1
FCCCCCF + ClCl = FCCCC(Cl)CF + Cl	-30.5	-29.6
FCCCCCF + C = 2 CCCF	2.1	0.4
FCCCCCF + C = CCCCCF + CF	5.8	4.7
FCCCCCS + C = CCCF + CCCS	2.5	0.6
FCCCCCS + ClCl = FC(Cl)CCCCS + Cl	-31.5	-30.6
FCCCCCS + ClCl = FCCCCC(S)Cl + Cl	-28.8	-27.9
FCCCCCS + C = CCCCCF + CS	3.6	1.7
N#CCCCCCC1CC1 + C = CCC#N + CCCCC1CC1	3.2	0.9
N#CCCCCCC1CC1 + [H][H] = CC(C)CCCCCC#N	-37.3	-29.2
N#CCCCCCC1CC1 + O = NC(=O)CCCCCC1CC1	-16.5	-4.8
N#CCCCCCC1CC1 + C = CC1CC1 + CCCCCC#N	3.0	0.7
N#CCCCCCC1CC1 + ClCl = N#CCCCCC(Cl)C1CC1 + Cl	-31.6	-30.6
N#CCCCCCC1CC1 + ClCl = N#CCCCC(Cl)CC1CC1 + Cl	-32.2	-30.8
N#CCCCCCC1CC1 + [H][H] = CCCCCCCCC#N	-35.7	-27.9
N#CCCCCCCN + O = NCCCCCCC(N)=O	-16.4	-5.0
N#CCCCCCCN + ClCl = N#CCC(Cl)CCCCN + Cl	-30.1	-28.7
N#CCCCCCCN + C = CCC#N + CCCCCN	3.0	0.5
N#CCCCCCCN + C = CCCCC#N + CCCN	2.5	0.0
N#CCCCCCCN + ClCl = N#CCCC(Cl)CCCN + Cl	-31.9	-30.6
NC(=O)CCCCCC(F)(F)F + C = CCCCCCC(N)=O + FC(F)F	11.1	9.5
NC(=O)CCCCCC(F)(F)F + O = N + O=C(O)CCCCCC(F)(F)F	0.6	0.9
NC(=O)CCCCCC(F)(F)F + ClCl = NC(=O)CCC(Cl)CCC(F)(F)F + Cl	-31.9	-31.1
NC(=O)CCCCCC(F)(F)F + C = CCCC(F)(F)F + CCCC(N)=O	2.9	-0.3
NC(=O)CCCCCC(F)(F)F + ClCl = NC(=O)CCCC(Cl)CC(F)(F)F + Cl	-28.4	-27.0
NC(=O)CCCCCCc1ccccc1 + O = N + O=C(O)CCCCCCc1ccccc1	1.4	1.7
NC(=O)CCCCCCc1ccccc1 + C = CCCCC(N)=O + CCCc1ccccc1	4.1	-0.2
NC(=O)CCCCCCc1ccccc1 + O[N+](=O)[O-] = NC(=O)CCCCCCc1ccccc1[N+](=O)[O-] + O	-29.3	-26.7
NC(=O)CCCCCCc1ccccc1 + O[N+](=O)[O-] = NC(=O)CCCCCCc1cccc([N+](=O)[O-])c1 + O	-32.2	-29.8
NC(=O)CCCCCCc1ccccc1 + ClCl = NC(=O)CCCCCCc1ccccc1Cl + Cl	-28.9	-28.2
NC(=O)CCCCCCc1ccccc1 + ClCl = NC(=O)CCCC(Cl)CCc1ccccc1 + Cl	-32.2	-32.0
NC(=O)CCCCCCc1ccccc1 + ClCl = NC(=O)CC(Cl)CCCCc1ccccc1 + Cl	-32.1	-30.5
NC(=O)CCCCCCc1ccccc1 + ClCl = NC(=O)CCCCCCc1ccc(Cl)cc1 + Cl	-28.5	-28.2
NC(=O)CCCCCCl + ClCl = NC(=O)CC(Cl)CCCCl + Cl	-31.1	-30.3
NC(=O)CCCCCCl + O = N + O=C(O)CCCCCCl	0.9	1.7
NC(=O)CCCCCCl + C = CCCCC(N)=O + CCCl	3.2	0.9
NC(=O)CCCCCCl = C=CCCCC(N)=O + Cl	14.7	4.4
NC(=O)CCCCCCl + O = NC(=O)CCCCCO + Cl	6.3	8.1
NC(=O)CCCCCCl + C = CC(N)=O + CCCCCCl	3.4	0.1
NC(=O)CCCCCCl + ClCl = NC(=O)C(Cl)CCCCCl + Cl	-29.0	-27.5
NC(=O)CCCCCF + C = CCCC(N)=O + CCCF	2.4	0.2
NC(=O)CCCCCF + ClCl = NC(=O)CCCC(Cl)CF + Cl	-30.5	-29.2
NC(=O)CCCCCF + O = N + O=C(O)CCCCCF	1.1	1.8
NC(=O)CCCCCF + C = CC(N)=O + CCCCCF	2.7	-0.2
NC(=O)CCCCCF + ClCl = NC(=O)CC(Cl)CCCF + Cl	-31.6	-30.0
NC(=O)CCCCCS + C = CCC(N)=O + CCCCS	3.0	-0.7
NC(=O)CCCCCS + ClCl = NC(=O)CCCC(Cl)CS + Cl	-31.8	-31.4
NC(=O)CCCCCS + O = N + O=C(O)CCCCCS	0.7	-0.1
NC(=O)CCCCCS + C = CC(N)=O + CCCCCS	3.0	-1.1
NC(=O)CCCCCS + ClCl = NC(=O)CCCCC(S)Cl + Cl	-29.0	-27.8
NCCCCCCBr = C=CCCCCN + Br	17.1	5.1
NCCCCCCBr + ClCl = NCCCCC(Cl)CBr + Cl	-30.9	-30.4
NCCCCCCBr + ClCl = NCCC(Cl)CCCBr + Cl	-31.8	-31.7
NCCCCCCBr + Cl = NCCCCCCCl + Br	2.4	1.2
NCCCCCCBr + N = NCCCCCCN + Br	6.2	5.7
NCCCCCCBr + C = CCCCCCBr + CN	4.4	1.3
NCCCCCCBr + C = CCCCCBr + CCN	2.6	-0.6
NCCCCCCC1CC1 + C = CCC1CC1 + CCCCCN	2.2	0.0
NCCCCCCC1CC1 + C = CCCCCCC1CC1 + CN	4.3	2.4
NCCCCCCC1CC1 + ClCl = NCCCCCCC1(Cl)CC1 + Cl	-30.1	-28.6
NCCCCCCC1CC1 + [H][H] = CCCCCCCCCN	-35.4	-27.7
NCCCCCCC1CC1 + [H][H] = CC(C)CCCCCCN	-37.7	-29.6
NCCCCCCC1CC1 + ClCl = NCCCC(Cl)CCC1CC1 + Cl	-32.8	-31.2